# Computed vibrations (isolated molecules, harmonic)

## COC1CCN(CO)CC1, C7H15NO2

Harmonic vibrations (cm^-1): 63, 85, 119, 172, 206, 237, 248, 287, 317, 361, 393, 426, 487, 506, 534, 694, 789, 830, 860, 939, 975, 984, 1002, 1029, 1044, 1064, 1139, 1143, 1158, 1168, 1182, 1189, 1191, 1235, 1251, 1290, 1330, 1338, 1351, 1360, 1376, 1393, 1402, 1414, 1416, 1432, 1480, 1482, 1498, 1502, 1503, 1504, 1518, 1520, 2922, 2949, 2964, 2999, 3043, 3045, 3053, 3061, 3068, 3081, 3099, 3108, 3122, 3138, 3847
Zero-point energy: 6.132 eV
Entropy at 298.15 K (vibrations below 60 cm^-1 counted as 60): 418.2 J/(mol K)
Rotational constants (GHz): 3.440, 0.667, 0.611

## COC1CCN(O)CC1, C6H13NO2

Harmonic vibrations (cm^-1): 72, 104, 200, 222, 229, 273, 293, 345, 373, 419, 464, 486, 517, 612, 799, 821, 868, 952, 973, 992, 1017, 1054, 1074, 1133, 1150, 1161, 1169, 1186, 1207, 1238, 1273, 1289, 1295, 1338, 1339, 1366, 1375, 1399, 1407, 1416, 1480, 1482, 1499, 1503, 1506, 1519, 1524, 2957, 2972, 2977, 2999, 3048, 3057, 3060, 3101, 3106, 3108, 3111, 3137, 3835
Zero-point energy: 5.324 eV
Entropy at 298.15 K (vibrations below 60 cm^-1 counted as 60): 391.1 J/(mol K)
Rotational constants (GHz): 4.139, 0.920, 0.797

## CON1CCC(Br)CC1, C6H12BrNO

Harmonic vibrations (cm^-1): 18, 71, 184, 202, 220, 232, 246, 368, 383, 412, 490, 497, 535, 734, 812, 824, 893, 945, 961, 1012, 1045, 1054, 1094, 1131, 1132, 1165, 1184, 1204, 1216, 1234, 1288, 1300, 1309, 1328, 1361, 1379, 1390, 1400, 1465, 1481, 1488, 1496, 1504, 1515, 1522, 2974, 2978, 3023, 3058, 3058, 3088, 3093, 3101, 3103, 3113, 3119, 3136
Zero-point energy: 4.932 eV
Entropy at 298.15 K (vibrations below 60 cm^-1 counted as 60): 408.6 J/(mol K)
Rotational constants (GHz): 3.925, 0.438, 0.414

## CON1CCC(C(C)=O)CC1, C8H15NO2

Harmonic vibrations (cm^-1): 16, 38, 68, 116, 174, 186, 213, 246, 269, 332, 379, 390, 436, 487, 503, 541, 564, 628, 790, 820, 833, 912, 946, 960, 978, 1002, 1028, 1054, 1074, 1097, 1136, 1152, 1171, 1183, 1192, 1215, 1226, 1290, 1293, 1303, 1322, 1339, 1366, 1375, 1391, 1404, 1414, 1465, 1476, 1479, 1487, 1488, 1495, 1504, 1515, 1522, 1768, 2969, 2973, 2999, 3021, 3040, 3045, 3064, 3090, 3095, 3096, 3098, 3113, 3117, 3134, 3162
Zero-point energy: 6.203 eV
Entropy at 298.15 K (vibrations below 60 cm^-1 counted as 60): 447.2 J/(mol K)
Rotational constants (GHz): 2.900, 0.544, 0.492

## CON1CCC(CN)CC1, C7H16N2O

Harmonic vibrations (cm^-1): 13, 70, 118, 173, 201, 220, 246, 250, 312, 366, 386, 438, 466, 499, 513, 592, 794, 819, 821, 869, 934, 960, 982, 989, 1021, 1053, 1065, 1090, 1102, 1132, 1148, 1171, 1184, 1205, 1213, 1229, 1292, 1295, 1304, 1312, 1340, 1344, 1366, 1392, 1403, 1408, 1432, 1465, 1480, 1488, 1495, 1504, 1514, 1517, 1522, 1659, 2968, 2971, 2975, 2983, 3019, 3028, 3034, 3056, 3079, 3087, 3092, 3095, 3110, 3132, 3502, 3589
Zero-point energy: 6.441 eV
Entropy at 298.15 K (vibrations below 60 cm^-1 counted as 60): 424.3 J/(mol K)
Rotational constants (GHz): 3.616, 0.640, 0.581

## CON1CCC(N(C)C)CC1, C8H18N2O

Harmonic vibrations (cm^-1): 9, 57, 68, 181, 186, 213, 235, 243, 281, 308, 329, 380, 400, 435, 476, 497, 504, 509, 590, 803, 822, 858, 907, 954, 966, 1026, 1030, 1061, 1066, 1097, 1103, 1111, 1137, 1149, 1170, 1183, 1191, 1193, 1222, 1268, 1287, 1297, 1297, 1309, 1340, 1345, 1370, 1392, 1404, 1412, 1441, 1465, 1473, 1481, 1488, 1497, 1499, 1504, 1508, 1512, 1515, 1523, 1526, 2875, 2930, 2937, 2971, 2975, 3020, 3049, 3051, 3089, 3091, 3094, 3095, 3097, 3108, 3110, 3134, 3142, 3145
Zero-point energy: 7.192 eV
Entropy at 298.15 K (vibrations below 60 cm^-1 counted as 60): 448.6 J/(mol K)
Rotational constants (GHz): 2.901, 0.539, 0.480